## Computed conformers (isolated molecules, atoms numbered as in the SMILES, hydrogens last, machine-learned potential, ±0.1 kcal/mol)

### CSC/C(O)=C/Br

conformer	shape	ΔE (kcal/mol)
1	C1-S2-C3-C4 -67°; S2-C3-C4-O5 -71°; C3-C4-O5-H13 178°	0.00
2	C1-S2-C3-C4 80°; S2-C3-C4-O5 -69°; C3-C4-O5-H13 179°	0.38
3	C1-S2-C3-C4 61°; S2-C3-C4-O5 48°; C3-C4-O5-H13 -18°	0.69
4	C1-S2-C3-C4 173°; S2-C3-C4-O5 -73°; C3-C4-O5-H13 179°	1.84
5	C1-S2-C3-C4 -180°; S2-C3-C4-O5 -180°; C3-C4-O5-H13 180°	1.87

14
CSC/C(O)=C/Br conformer 1, 0.00 kcal/mol
C 0.821 0.839 1.763
S -0.709 1.523 1.111
C -1.287 0.085 0.173
C -0.424 -0.236 -0.999
O -0.519 0.665 -1.997
C 0.368 -1.312 -1.018
Br 1.472 -1.675 -2.501
H 0.622 -0.020 2.402
H 1.285 1.623 2.357
H 1.495 0.555 0.958
H -1.355 -0.776 0.836
H -2.288 0.342 -0.172
H 0.094 0.412 -2.699
H 0.423 -2.024 -0.214

14
CSC/C(O)=C/Br conformer 2, 0.38 kcal/mol
C 1.158 -0.497 -2.032
S -0.520 -0.942 -1.551
C -0.351 -0.985 0.252
C -0.387 0.355 0.903
O 0.699 1.113 0.630
C -1.401 0.744 1.681
Br -1.401 2.452 2.476
H 1.405 0.510 -1.714
H 1.871 -1.206 -1.615
H 1.192 -0.560 -3.117
H 0.581 -1.494 0.502
H -1.180 -1.587 0.617
H 0.596 1.962 1.079
H -2.261 0.134 1.890

14
CSC/C(O)=C/Br conformer 3, 0.69 kcal/mol
C -0.779 1.344 -1.342
S -1.809 0.672 -0.025
C -0.856 -0.819 0.356
C 0.532 -0.493 0.818
O 0.647 0.466 1.763
C 1.596 -1.135 0.333
Br 3.342 -0.770 0.907
H 0.229 1.543 -0.983
H -1.241 2.276 -1.657
H -0.745 0.657 -2.184
H -1.414 -1.307 1.158
H -0.828 -1.484 -0.504
H -0.180 0.970 1.760
H 1.505 -1.918 -0.399

14
CSC/C(O)=C/Br conformer 4, 1.84 kcal/mol
C 2.010 -1.631 0.903
S 1.436 0.051 0.622
C -0.197 -0.362 -0.053
C -1.014 0.871 -0.237
O -1.451 1.396 0.927
C -1.269 1.379 -1.445
Br -2.306 2.940 -1.632
H 1.378 -2.137 1.629
H 3.019 -1.560 1.301
H 2.036 -2.197 -0.027
H -0.077 -0.872 -1.007
H -0.707 -1.024 0.649
H -1.953 2.197 0.732
H -0.906 0.950 -2.361

### CSC/C(O)=C\Br

conformer	shape	ΔE (kcal/mol)
1	C1-S2-C3-C4 64°; S2-C3-C4-O5 49°; C3-C4-O5-H13 -24°	0.00
2	C1-S2-C3-C4 -69°; S2-C3-C4-O5 -73°; C3-C4-O5-H13 177°	2.59
3	C1-S2-C3-C4 -154°; S2-C3-C4-O5 55°; C3-C4-O5-H13 -26°	2.94
4	C1-S2-C3-C4 73°; S2-C3-C4-O5 -85°; C3-C4-O5-H13 179°	3.39
5	C1-S2-C3-C4 -178°; S2-C3-C4-O5 82°; C3-C4-O5-H13 -176°	4.47

14
CSC/C(O)=C\Br conformer 1, 0.00 kcal/mol
C -1.194 -1.148 1.183
S 0.112 -1.888 0.185
C 0.341 -0.548 -1.011
C 0.828 0.700 -0.346
O 1.892 0.550 0.490
C 0.331 1.928 -0.512
Br -1.081 2.325 -1.687
H -1.418 -1.849 1.983
H -2.086 -0.992 0.580
H -0.866 -0.203 1.611
H -0.580 -0.369 -1.558
H 1.097 -0.914 -1.708
H 1.890 -0.373 0.783
H 0.737 2.780 0.007

14
CSC/C(O)=C\Br conformer 2, 2.59 kcal/mol
C 0.188 1.965 0.717
S 0.123 1.659 -1.055
C -0.710 0.050 -1.048
C 0.146 -1.039 -0.505
O 1.130 -1.389 -1.381
C 0.019 -1.636 0.684
Br -1.329 -1.218 1.928
H 0.679 2.926 0.847
H 0.768 1.197 1.224
H -0.812 2.012 1.141
H -0.932 -0.166 -2.092
H -1.642 0.122 -0.493
H 1.694 -2.057 -0.982
H 0.679 -2.424 1.015

14
CSC/C(O)=C\Br conformer 3, 2.94 kcal/mol
C 0.613 0.377 2.498
S 1.184 0.462 0.793
C -0.396 0.160 -0.055
C -0.129 -0.444 -1.394
O 0.636 -1.574 -1.395
C -0.603 -0.011 -2.563
Br -1.753 1.464 -2.735
H 1.482 0.541 3.131
H 0.188 -0.600 2.717
H -0.119 1.156 2.695
H -0.964 1.080 -0.149
H -0.959 -0.553 0.550
H 1.191 -1.545 -0.604
H -0.372 -0.511 -3.489

14
CSC/C(O)=C\Br conformer 4, 3.39 kcal/mol
C -0.871 0.578 2.044
S 0.526 -0.502 1.685
C 0.063 -1.098 0.038
C 0.209 -0.076 -1.033
O -0.900 0.720 -1.131
C 1.270 0.096 -1.825
Br 2.821 -0.954 -1.696
H -0.720 0.946 3.057
H -1.805 0.022 2.002
H -0.909 1.417 1.356
H -0.969 -1.450 0.063
H 0.719 -1.942 -0.159
H -0.760 1.375 -1.821
H 1.324 0.867 -2.579

### CSC/C(O)=C\C(F)F

conformer	shape	ΔE (kcal/mol)
1	C1-S2-C3-C4 -61°; S2-C3-C4-O5 -48°; C3-C4-O5-H15 19°; C4-C6-C7-F8 -114°	0.00
2	C1-S2-C3-C4 65°; S2-C3-C4-O5 40°; C3-C4-O5-H15 -16°; C4-C6-C7-F8 -12°	1.59
3	C1-S2-C3-C4 54°; S2-C3-C4-O5 -103°; C3-C4-O5-H15 179°; C4-C6-C7-F8 -129°	2.51
4	C1-S2-C3-C4 71°; S2-C3-C4-O5 64°; C3-C4-O5-H15 -179°; C4-C6-C7-F8 59°	3.46

17
CSC/C(O)=C\C(F)F conformer 1, 0.00 kcal/mol
C 0.028 -1.405 1.933
S 1.173 -1.977 0.665
C 1.148 -0.526 -0.418
C -0.225 -0.264 -0.966
O -0.850 -1.352 -1.479
C -0.854 0.915 -1.004
C -0.289 2.190 -0.519
F -0.994 2.643 0.562
F -0.416 3.154 -1.475
H -0.073 -2.215 2.651
H 0.425 -0.526 2.436
H -0.945 -1.179 1.504
H 1.828 -0.773 -1.234
H 1.546 0.332 0.116
H -0.412 -2.136 -1.117
H -1.850 0.965 -1.423
H 0.758 2.154 -0.231

17
CSC/C(O)=C\C(F)F conformer 2, 1.59 kcal/mol
C -0.054 1.350 2.118
S -1.174 -0.061 2.120
C -1.126 -0.469 0.358
C 0.241 -0.918 -0.084
O 0.887 -1.730 0.791
C 0.864 -0.635 -1.234
C 0.376 0.164 -2.386
F -0.957 0.436 -2.330
F 0.579 -0.542 -3.537
H 0.019 1.696 3.146
H -0.453 2.149 1.498
H 0.934 1.061 1.766
H -1.482 0.371 -0.225
H -1.833 -1.291 0.241
H 0.437 -1.646 1.646
H 1.852 -1.050 -1.377
H 0.891 1.116 -2.510

17
CSC/C(O)=C\C(F)F conformer 3, 2.51 kcal/mol
C 2.427 -0.314 -0.539
S 1.174 0.391 -1.622
C -0.243 -0.640 -1.165
C -0.536 -0.662 0.305
O -0.095 -1.824 0.861
C -1.134 0.300 1.015
C -1.587 1.580 0.429
F -1.113 2.622 1.168
F -2.950 1.677 0.478
H 3.361 0.183 -0.785
H 2.530 -1.383 -0.713
H 2.187 -0.128 0.505
H -0.073 -1.664 -1.492
H -1.084 -0.241 -1.726
H -0.284 -1.813 1.804
H -1.304 0.182 2.079
H -1.276 1.735 -0.601

17
CSC/C(O)=C\C(F)F conformer 4, 3.46 kcal/mol
C -1.524 -1.801 -0.330
S -0.073 -1.943 -1.386
C 0.584 -0.261 -1.248
C 1.172 0.034 0.092
O 2.246 -0.751 0.343
C 0.735 0.959 0.959
C -0.396 1.889 0.705
F -1.570 1.231 0.457
F -0.180 2.672 -0.395
H -1.998 -2.780 -0.333
H -1.245 -1.543 0.689
H -2.218 -1.061 -0.717
H -0.186 0.460 -1.505
H 1.377 -0.206 -1.993
H 2.597 -0.544 1.214
H 1.252 1.092 1.901
H -0.571 2.555 1.547

### CSC/C(O)=C/O

conformer	shape	ΔE (kcal/mol)
1	C1-S2-C3-C4 -63°; S2-C3-C4-O5 -53°; C3-C4-O5-H13 30°; C4-C6-O7-H15 1°	0.00
2	C1-S2-C3-C4 -151°; S2-C3-C4-O5 60°; C3-C4-O5-H13 -35°; C4-C6-O7-H15 -2°	2.39
3	C1-S2-C3-C4 -68°; S2-C3-C4-O5 -70°; C3-C4-O5-H13 178°; C4-C6-O7-H15 -146°	3.72
4	C1-S2-C3-C4 80°; S2-C3-C4-O5 -68°; C3-C4-O5-H13 179°; C4-C6-O7-H15 144°	3.96
5	C1-S2-C3-C4 -60°; S2-C3-C4-O5 -51°; C3-C4-O5-H13 23°; C4-C6-O7-H15 -178°	4.86

15
CSC/C(O)=C/O conformer 1, 0.00 kcal/mol
C 0.741 -2.032 -0.286
S 1.620 -0.965 0.868
C 0.267 0.168 1.304
C -0.198 0.943 0.126
O 0.757 1.628 -0.592
C -1.465 1.031 -0.282
O -1.852 1.747 -1.372
H 1.464 -2.745 -0.672
H -0.055 -2.570 0.225
H 0.327 -1.454 -1.109
H 0.698 0.825 2.062
H -0.557 -0.387 1.750
H 1.582 1.130 -0.508
H -2.277 0.557 0.244
H -1.053 2.125 -1.758

15
CSC/C(O)=C/O conformer 2, 2.39 kcal/mol
C 2.023 1.335 -1.499
S 0.553 0.294 -1.517
C -0.032 0.562 0.189
C -0.768 -0.642 0.647
O -0.075 -1.835 0.668
C -2.032 -0.649 1.074
O -2.671 -1.770 1.497
H 2.484 1.251 -2.480
H 1.757 2.374 -1.322
H 2.728 0.996 -0.743
H -0.670 1.442 0.240
H 0.854 0.724 0.808
H 0.533 -1.827 -0.081
H -2.627 0.247 1.131
H -2.055 -2.503 1.386

15
CSC/C(O)=C/O conformer 3, 3.72 kcal/mol
C -0.681 2.175 -0.190
S -1.778 1.114 0.762
C -0.577 -0.150 1.267
C -0.076 -0.984 0.147
O -1.000 -1.831 -0.380
C 1.167 -0.911 -0.334
O 1.486 -1.678 -1.440
H -1.292 2.979 -0.595
H 0.094 2.603 0.444
H -0.228 1.624 -1.011
H -1.106 -0.777 1.984
H 0.256 0.332 1.776
H -0.576 -2.299 -1.108
H 1.911 -0.237 0.059
H 2.399 -1.960 -1.381

15
CSC/C(O)=C/O conformer 4, 3.96 kcal/mol
C 1.396 -0.346 2.185
S 0.785 1.194 1.475
C 0.792 0.772 -0.289
C -0.372 -0.033 -0.734
O -0.406 -1.302 -0.237
C -1.317 0.417 -1.561
O -2.313 -0.460 -1.954
H 2.373 -0.592 1.774
H 0.700 -1.159 2.008
H 1.496 -0.172 3.254
H 1.726 0.252 -0.512
H 0.798 1.721 -0.822
H -1.207 -1.716 -0.579
H -1.309 1.410 -1.981
H -3.142 0.014 -2.027